## Enthalpies of homolysis, computed (gas phase, 298.15 K, from a machine-learned potential, ±0.5 kcal/mol)

### C[Si](C)(C)NC(=S)NC(=O)O

bond	radicals formed	enthalpy of homolysis (kcal/mol)
C-Si	[CH3] + C[Si](C)NC(=S)NC(=O)O	93.8
N-Si	C[Si](C)C + [NH]C(=S)NC(=O)O	106.5
C-N	C[Si](C)(C)[NH] + O=C(O)N[C]=S	109.0
C-N	C[Si](C)(C)N[C]=S + [NH]C(=O)O	101.5
C-N	C[Si](C)(C)NC([NH])=S + O=[C]O	94.5
C-O	C[Si](C)(C)NC(=S)N[C]=O + [OH]	110.6
C-H	[CH2][Si](C)(C)NC(=S)NC(=O)O + [H]	101.2
N-H	C[Si](C)(C)[N]C(=S)NC(=O)O + [H]	100.4
N-H	C[Si](C)(C)NC(=S)[N]C(=O)O + [H]	97.3
O-H	C[Si](C)(C)NC(=S)NC([O])=O + [H]	101.0

### C[Si](C)(C)NC(=S)NC1CCC1

bond	radicals formed	enthalpy of homolysis (kcal/mol)
C-Si	[CH3] + C[Si](C)NC(=S)NC1CCC1	93.1
N-Si	C[Si](C)C + [NH]C(=S)NC1CCC1	103.8
C-N	C[Si](C)(C)[NH] + S=[C]NC1CCC1	100.0
C-N	C[Si](C)(C)N[C]=S + [NH]C1CCC1	91.3
C-N	C[Si](C)(C)NC([NH])=S + [CH]1CCC1	82.7
C-H	[CH2][Si](C)(C)NC(=S)NC1CCC1 + [H]	101.0
N-H	C[Si](C)(C)[N]C(=S)NC1CCC1 + [H]	95.8
N-H	C[Si](C)(C)NC(=S)[N]C1CCC1 + [H]	95.8
C-H	C[Si](C)(C)NC(=S)N[C]1CCC1 + [H]	92.5
C-H	C[Si](C)(C)NC(=S)NC1[CH]CC1 + [H]	100.5
C-H	C[Si](C)(C)NC(=S)NC1C[CH]C1 + [H]	100.5